## Computed conformers (gas phase, atoms numbered as in the SMILES, hydrogens last, machine-learned potential, ±0.4 kJ/mol)

### C#CCSCCC(C)=O

conformer: shape | energy above the lowest (kJ/mol)
1: C2-C3-S4-C5 -55°; C3-S4-C5-C6 -53°; S4-C5-C6-C7 -49°; C5-C6-C7-C8 -59° | 0.0
2: C2-C3-S4-C5 -84°; C3-S4-C5-C6 64°; S4-C5-C6-C7 -91°; C5-C6-C7-C8 172° | 0.3
3: C2-C3-S4-C5 50°; C3-S4-C5-C6 61°; S4-C5-C6-C7 174°; C5-C6-C7-C8 179° | 0.9
4: C2-C3-S4-C5 -62°; C3-S4-C5-C6 177°; S4-C5-C6-C7 179°; C5-C6-C7-C8 175° | 2.5
5: C2-C3-S4-C5 -78°; C3-S4-C5-C6 77°; S4-C5-C6-C7 176°; C5-C6-C7-C8 -179° | 4.1

### C#CCSCCN

1: C2-C3-S4-C5 -55°; C3-S4-C5-C6 -66°; S4-C5-C6-N7 -59°; C5-C6-N7-H15 51° | 0.0
2: C2-C3-S4-C5 53°; C3-S4-C5-C6 77°; S4-C5-C6-N7 -68°; C5-C6-N7-H15 -65° | 2.0
3: C2-C3-S4-C5 -85°; C3-S4-C5-C6 65°; S4-C5-C6-N7 60°; C5-C6-N7-H15 180° | 2.6
4: C2-C3-S4-C5 53°; C3-S4-C5-C6 67°; S4-C5-C6-N7 179°; C5-C6-N7-H15 -58° | 2.8
5: C2-C3-S4-C5 -67°; C3-S4-C5-C6 -95°; S4-C5-C6-N7 57°; C5-C6-N7-H15 -73° | 3.0

### C#CCSCCOC

1: C2-C3-S4-C5 60°; C3-S4-C5-C6 82°; S4-C5-C6-O7 -67°; C5-C6-O7-C8 178° | 0.0
2: C2-C3-S4-C5 59°; C3-S4-C5-C6 76°; S4-C5-C6-O7 -67°; C5-C6-O7-C8 -79° | 2.6
3: C2-C3-S4-C5 -55°; C3-S4-C5-C6 -72°; S4-C5-C6-O7 -178°; C5-C6-O7-C8 -179° | 2.6
4: C2-C3-S4-C5 -82°; C3-S4-C5-C6 74°; S4-C5-C6-O7 176°; C5-C6-O7-C8 177° | 5.9
5: C2-C3-S4-C5 -55°; C3-S4-C5-C6 -56°; S4-C5-C6-O7 -58°; C5-C6-O7-C8 179° | 6.1

### C#CCSCCl

1: C2-C3-S4-C5 -59°; C3-S4-C5-Cl6 -67° | 0.0
2: C2-C3-S4-C5 179°; C3-S4-C5-Cl6 68° | 7.1
3: C2-C3-S4-C5 68°; C3-S4-C5-Cl6 -87° | 13.0
4: C2-C3-S4-C5 61°; C3-S4-C5-Cl6 178° | 14.3
5: C2-C3-S4-C5 -179°; C3-S4-C5-Cl6 179° | 20.9